Conformers, computed (gas phase, atoms numbered as in the SMILES, hydrogens last, ±0.004 eV)

C1CO[C@@H]2NCC[C@H]2C1

| conformer | shape | ΔE (eV) |
| --- | --- | --- |
| 1 | N5 on C4 equatorial; C7 on C8 equatorial | 0.000 |
| 2 | differs in other angles | 0.258 |

CCOC1(NS(=O)(=O)c2cccnn2)CCCC1

| conformer | shape | ΔE (eV) |
| --- | --- | --- |
| 1 | C1-C2-O3-C4 -171°; C2-O3-C4-N5 73°; O3-C4-N5-S6 59°; C4-N5-S6-O7 173°; N5-S6-C9-C10 132° | 0.000 |
| 2 | C1-C2-O3-C4 -174°; C2-O3-C4-N5 73°; O3-C4-N5-S6 58°; C4-N5-S6-O7 43°; N5-S6-C9-C10 128° | 0.019 |
| 3 | C1-C2-O3-C4 -105°; C2-O3-C4-N5 -70°; O3-C4-N5-S6 -55°; C4-N5-S6-O7 -173°; N5-S6-C9-C10 -123° | 0.095 |
| 4 | C1-C2-O3-C4 171°; C2-O3-C4-N5 165°; O3-C4-N5-S6 -50°; C4-N5-S6-O7 -43°; N5-S6-C9-C10 -134° | 0.116 |
| 5 | C1-C2-O3-C4 -102°; C2-O3-C4-N5 -69°; O3-C4-N5-S6 -66°; C4-N5-S6-O7 176°; N5-S6-C9-C10 -125° | 0.135 |

O=C(O)c1cnc2c(NC[C@@]34CCN[C@@H]3SCC4)cccc2c1

| conformer | shape | ΔE (eV) |
| --- | --- | --- |
| 1 | O1-C2-O3-H24 0°; O1-C2-C4-C5 0°; C7-C8-N9-C10 -167°; C8-N9-C10-C11 180°; N9-C10-C11-C12 68° | 0.000 |
| 2 | O1-C2-O3-H24 0°; O1-C2-C4-C5 1°; C7-C8-N9-C10 166°; C8-N9-C10-C11 -177°; N9-C10-C11-C12 64° | 0.033 |
| 3 | O1-C2-O3-H24 0°; O1-C2-C4-C5 0°; C7-C8-N9-C10 -158°; C8-N9-C10-C11 97°; N9-C10-C11-C12 72°; hydrogen bond N9-H···N6 2.15 Å | 0.043 |
| 4 | O1-C2-O3-H24 0°; O1-C2-C4-C5 179°; C7-C8-N9-C10 161°; C8-N9-C10-C11 139°; N9-C10-C11-C12 71° | 0.061 |
| 5 | O1-C2-O3-H24 0°; O1-C2-C4-C5 -180°; C7-C8-N9-C10 -153°; C8-N9-C10-C11 86°; N9-C10-C11-C12 63°; hydrogen bond N9-H···N6 2.15 Å | 0.075 |

ONc1nnc[nH]1

| conformer | shape | ΔE (eV) |
| --- | --- | --- |
| 1 | H8-O1-N2-C3 -134°; O1-N2-C3-N4 -142° | 0.000 |
| 2 | H8-O1-N2-C3 -58°; O1-N2-C3-N4 116° | 0.085 |
| 3 | H8-O1-N2-C3 -18°; O1-N2-C3-N4 6°; hydrogen bond O1-H···N4 2.06 Å | 0.134 |

CP(C)[C@@](NO)(Nc1nnc(CCO)[nH]1)c1nc(N)n[nH]1

| conformer | shape | ΔE (eV) |
| --- | --- | --- |
| 1 | C1-P2-C4-N5 179°; P2-C4-N5-O6 -166°; C4-N5-O6-H29 -106°; P2-C4-N7-C8 -173°; C4-N7-C8-N9 108°; hydrogen bond O14-H···N10 2.06 Å; hydrogen bond N15-H···N17 1.98 Å | 0.000 |
| 2 | C1-P2-C4-N5 171°; P2-C4-N5-O6 -177°; C4-N5-O6-H29 94°; P2-C4-N7-C8 152°; C4-N7-C8-N9 -122°; hydrogen bond N15-H···O6 2.05 Å | 0.056 |
| 3 | C1-P2-C4-N5 166°; P2-C4-N5-O6 69°; C4-N5-O6-H29 -118°; P2-C4-N7-C8 -155°; C4-N7-C8-N9 -30°; hydrogen bond O14-H···N10 2.14 Å; hydrogen bond N21-H···N9 1.91 Å | 0.074 |
| 4 | C1-P2-C4-N5 164°; P2-C4-N5-O6 69°; C4-N5-O6-H29 -117°; P2-C4-N7-C8 -155°; C4-N7-C8-N9 -31°; hydrogen bond N15-H···O14 2.17 Å; hydrogen bond N21-H···N9 1.90 Å | 0.076 |
| 5 | C1-P2-C4-N5 162°; P2-C4-N5-O6 -154°; C4-N5-O6-H29 -77°; P2-C4-N7-C8 -160°; C4-N7-C8-N9 -20°; hydrogen bond O6-H···N9 1.98 Å; hydrogen bond O14-H···N10 2.13 Å; hydrogen bond N21-H···N9 2.15 Å | 0.204 |

C#CC(C)(C)CCl

| conformer | shape | ΔE (eV) |
| --- | --- | --- |
| 1 | C2-C3-C6-Cl7 180° | 0.000 |
| 2 | C2-C3-C6-Cl7 -62° | 0.036 |